**Conformers (computed, isolated molecules, atoms numbered as in the SMILES, hydrogens last, from a machine-learned potential, ±0.4 kJ/mol)**

C#C[C@H]1CCCC[C@H]1NC(C)=O:

conformer	shape	energy above the lowest (kJ/mol)
1	C7-C8-N9-C10 -159°; C8-N9-C10-C11 -172°; C2 on C3 axial; N9 on C8 equatorial	0.0
2	C7-C8-N9-C10 -78°; C8-N9-C10-C11 -170°; C2 on C3 equatorial; N9 on C8 axial	8.3
3	C7-C8-N9-C10 -85°; C8-N9-C10-C11 -14°; C2 on C3 axial; N9 on C8 equatorial	13.7
4	C7-C8-N9-C10 -146°; C8-N9-C10-C11 13°; C2 on C3 axial; N9 on C8 equatorial	14.7
5	C7-C8-N9-C10 -100°; C8-N9-C10-C11 0°; C2 on C3 equatorial; N9 on C8 axial	22.1

C=CCC[C@](N)(O)C1CCC1:

conformer	shape	energy above the lowest (kJ/mol)
1	C1-C2-C3-C4 -123°; C2-C3-C4-C5 67°; C3-C4-C5-N6 53°; C4-C5-N6-H19 176°; C4-C5-O7-H21 62°	0.0
2	C1-C2-C3-C4 -118°; C2-C3-C4-C5 -178°; C3-C4-C5-N6 -64°; C4-C5-N6-H19 174°; C4-C5-O7-H21 73°	3.8
3	C1-C2-C3-C4 0°; C2-C3-C4-C5 -180°; C3-C4-C5-N6 60°; C4-C5-N6-H19 73°; C4-C5-O7-H21 163°	4.2
4	C1-C2-C3-C4 -2°; C2-C3-C4-C5 -174°; C3-C4-C5-N6 175°; C4-C5-N6-H19 166°; C4-C5-O7-H21 79°	4.3
5	C1-C2-C3-C4 119°; C2-C3-C4-C5 176°; C3-C4-C5-N6 58°; C4-C5-N6-H19 169°; C4-C5-O7-H21 80°	5.2

COC(=O)[C@](C)(c1cccc(C=O)c1)[C@H](O)/C=C/c1ncsn1:

conformer	shape	energy above the lowest (kJ/mol)
1	C1-O2-C3-O4 0°; O2-C3-C5-C6 56°; C3-C5-C7-C8 -48°; C10-C11-C12-O13 1°; C3-C5-C15-O16 -59°; hydrogen bond O16-H···O4 2.08 Å	0.0
2	C1-O2-C3-O4 0°; O2-C3-C5-C6 57°; C3-C5-C7-C8 -48°; C10-C11-C12-O13 1°; C3-C5-C15-O16 -59°; hydrogen bond O16-H···O4 2.07 Å	4.2
3	C1-O2-C3-O4 0°; O2-C3-C5-C6 57°; C3-C5-C7-C8 -49°; C10-C11-C12-O13 179°; C3-C5-C15-O16 -59°; hydrogen bond O16-H···O4 2.08 Å	4.2
4	C1-O2-C3-O4 -2°; O2-C3-C5-C6 22°; C3-C5-C7-C8 -131°; C10-C11-C12-O13 180°; C3-C5-C15-O16 64°; hydrogen bond O16-H···O4 1.94 Å	11.0
5	C1-O2-C3-O4 1°; O2-C3-C5-C6 -173°; C3-C5-C7-C8 -150°; C10-C11-C12-O13 178°; C3-C5-C15-O16 75°	15.4

COC(=O)[C@](C)(c1cccc(C=O)c1)[C@@H](O)/C=C\c1ncsn1:

conformer	shape	energy above the lowest (kJ/mol)
1	C1-O2-C3-O4 -1°; O2-C3-C5-C6 59°; C3-C5-C7-C8 -42°; C10-C11-C12-O13 0°; C3-C5-C15-O16 58°; hydrogen bond O16-H···O4 2.02 Å	0.0
2	C1-O2-C3-O4 2°; O2-C3-C5-C6 -79°; C3-C5-C7-C8 -36°; C10-C11-C12-O13 -2°; C3-C5-C15-O16 63°; hydrogen bond O16-H···N20 1.81 Å	0.3
3	C1-O2-C3-O4 -2°; O2-C3-C5-C6 41°; C3-C5-C7-C8 134°; C10-C11-C12-O13 0°; C3-C5-C15-O16 179°; hydrogen bond O16-H···N20 1.97 Å	2.4
4	C1-O2-C3-O4 -2°; O2-C3-C5-C6 43°; C3-C5-C7-C8 -45°; C10-C11-C12-O13 1°; C3-C5-C15-O16 180°; hydrogen bond O16-H···N20 1.95 Å	2.6
5	C1-O2-C3-O4 -2°; O2-C3-C5-C6 42°; C3-C5-C7-C8 -47°; C10-C11-C12-O13 1°; C3-C5-C15-O16 179°; hydrogen bond O16-H···N23 2.00 Å	3.5

O=C(/C=C/CCO)CCO:

conformer	shape	energy above the lowest (kJ/mol)
1	O1-C2-C3-C4 4°; C3-C4-C5-C6 109°; C4-C5-C6-O7 -65°; C5-C6-O7-H17 59°; O1-C2-C8-C9 -2°; hydrogen bond O10-H···O1 2.16 Å	0.0
2	O1-C2-C3-C4 179°; C3-C4-C5-C6 -120°; C4-C5-C6-O7 -176°; C5-C6-O7-H17 -177°; O1-C2-C8-C9 5°; hydrogen bond O10-H···O1 2.14 Å	3.4
3	O1-C2-C3-C4 -2°; C3-C4-C5-C6 -126°; C4-C5-C6-O7 -63°; C5-C6-O7-H17 175°; O1-C2-C8-C9 6°; hydrogen bond O10-H···O1 2.14 Å	3.6
4	O1-C2-C3-C4 -179°; C3-C4-C5-C6 -124°; C4-C5-C6-O7 58°; C5-C6-O7-H17 63°; O1-C2-C8-C9 -4°; hydrogen bond O10-H···O1 2.15 Å	3.9
5	O1-C2-C3-C4 -177°; C3-C4-C5-C6 0°; C4-C5-C6-O7 68°; C5-C6-O7-H17 179°; O1-C2-C8-C9 -5°; hydrogen bond O10-H···O1 2.13 Å	4.7

O=C(/C=C\CCO)CCO:

conformer	shape	energy above the lowest (kJ/mol)
1	O1-C2-C3-C4 -23°; C3-C4-C5-C6 96°; C4-C5-C6-O7 -59°; C5-C6-O7-H17 -32°; O1-C2-C8-C9 -2°; hydrogen bond O7-H···O1 1.98 Å; hydrogen bond O10-H···O1 2.19 Å	0.0
2	O1-C2-C3-C4 -27°; C3-C4-C5-C6 97°; C4-C5-C6-O7 -59°; C5-C6-O7-H17 -31°; O1-C2-C8-C9 5°; hydrogen bond O7-H···O1 1.97 Å; hydrogen bond O10-H···O1 2.18 Å	0.6
3	O1-C2-C3-C4 -16°; C3-C4-C5-C6 91°; C4-C5-C6-O7 59°; C5-C6-O7-H17 71°; O1-C2-C8-C9 -4°; hydrogen bond O10-H···O1 2.14 Å	10.3
4	O1-C2-C3-C4 29°; C3-C4-C5-C6 -97°; C4-C5-C6-O7 59°; C5-C6-O7-H17 29°; O1-C2-C8-C9 -23°; hydrogen bond O7-H···O1 1.94 Å	10.3
5	O1-C2-C3-C4 -47°; C3-C4-C5-C6 -113°; C4-C5-C6-O7 57°; C5-C6-O7-H17 51°; O1-C2-C8-C9 101°; hydrogen bond O7-H···O10 1.97 Å	10.7